**Bonds broken and formed, calculated (gas phase, 298.15 K, bond dissociation enthalpies in kcal/mol, from a machine-learned potential, ±0.6 kcal/mol)**

CC(=O)Oc1cc(Cl)cc(C(F)(F)F)c1 + O → OC(F)(F)F + CC(=O)Oc1cccc(Cl)c1; broken C-C in CC(=O)Oc1cc(Cl)cc(C(F)(F)F)c1 109.5, O-H in O 118.6; formed C-O in OC(F)(F)F 114.6, C-H in CC(=O)Oc1cccc(Cl)c1 113.2; ΔH 228.1 - 227.8 = 0.3 kcal/mol

CC(=O)Oc1cc(O)cc(CN)c1 + Br → CBr + NCc1cc(O)cc(OC=O)c1; broken C-C in CC(=O)Oc1cc(O)cc(CN)c1 92.8, Br-H in Br 87.2; formed C-Br in CBr 70.2, C-H in NCc1cc(O)cc(OC=O)c1 97.3; ΔH 180.0 - 167.5 = 12.5 kcal/mol